## Computed bonds broken and formed (gas phase, 298.15 K, bond dissociation enthalpies in kJ/mol, ±2 kJ/mol)

C=CCC(=O)CC#N + hydrogen sulfide (S) -> N#CCS + C=CCC=O; broken C-C in C=CCC(=O)CC#N 314.3, S-H in hydrogen sulfide (S) 380.5; formed C-S in N#CCS 269.4, C-H in C=CCC=O 371.7; ΔH 694.8 - 641.1 = 53.7 kJ/mol

C=CCC(=O)CC(=O)OC + hydrogen fluoride (F) -> COC(=O)CC(=O)F + propene (C=CC); broken C-C in C=CCC(=O)CC(=O)OC 292.5, F-H in hydrogen fluoride (F) 570.3; formed C-F in COC(=O)CC(=O)F 503.4, C-H in propene (C=CC) 365.6; ΔH 862.8 - 869.0 = -6.2 kJ/mol

C=CCC(=O)CC1CC1 + chloromethane (CCl) -> propene (C=CC) + O=C(CCl)CC1CC1; broken C-C in C=CCC(=O)CC1CC1 395.5, C-Cl in chloromethane (CCl) 349.7; formed C-C in propene (C=CC) 423.0, C-Cl in O=C(CCl)CC1CC1 319.3; ΔH 745.2 - 742.3 = 2.9 kJ/mol

C=CCC(=O)CC=[N+]=[N-] + hydrogen chloride (Cl) -> C=CCCl + [N-]=[N+]=CCC=O; broken C-C in C=CCC(=O)CC=[N+]=[N-] 288.7, Cl-H in hydrogen chloride (Cl) 431.1; formed C-Cl in C=CCCl 290.4, C-H in [N-]=[N+]=CCC=O 371.9; ΔH 719.8 - 662.3 = 57.5 kJ/mol

C=CCC(=O)CCc1ccccc1 + ammonia (N) -> C=CCC(=O)CCN + benzene (c1ccccc1); broken C-C in C=CCC(=O)CCc1ccccc1 433.0, N-H in ammonia (N) 448.6; formed C-N in C=CCC(=O)CCN 363.1, C-H in benzene (c1ccccc1) 471.0; ΔH 881.6 - 834.1 = 47.5 kJ/mol